Computed bond dissociation enthalpies (gas phase, 298.15 K, from a machine-learned potential, ±0.02 eV)

N=CC=CCC(=O)O:

{"bond": "C-C", "radicals_formed": "[CH2]C=CC=N + O=[C]O", "bond_dissociation_enthalpy_ev": 3.211}
{"bond": "C-H", "radicals_formed": "N=CC=C[CH]C(=O)O + hydrogen atom ([H])", "bond_dissociation_enthalpy_ev": 3.421}
{"bond": "N-H", "radicals_formed": "[N]=CC=CCC(=O)O + hydrogen atom ([H])", "bond_dissociation_enthalpy_ev": 3.963}
{"bond": "C-H", "radicals_formed": "N=[C]C=CCC(=O)O + hydrogen atom ([H])", "bond_dissociation_enthalpy_ev": 4.224}
{"bond": "C-C", "radicals_formed": "[CH]=CC=N + [CH2]C(=O)O", "bond_dissociation_enthalpy_ev": 4.240}
{"bond": "C-C", "radicals_formed": "[CH]=N + [CH]=CCC(=O)O", "bond_dissociation_enthalpy_ev": 4.510}
{"bond": "C-H", "radicals_formed": "N=C[C]=CCC(=O)O + hydrogen atom ([H])", "bond_dissociation_enthalpy_ev": 4.641}
{"bond": "C-H", "radicals_formed": "N=CC=[C]CC(=O)O + hydrogen atom ([H])", "bond_dissociation_enthalpy_ev": 4.690}
{"bond": "C-O", "radicals_formed": "N=CC=CC[C]=O + hydroxyl radical ([OH])", "bond_dissociation_enthalpy_ev": 4.743}
{"bond": "O-H", "radicals_formed": "N=CC=CCC([O])=O + hydrogen atom ([H])", "bond_dissociation_enthalpy_ev": 4.781}

NC(=O)c1ccn[nH]1:

{"bond": "C-N", "radicals_formed": "amino radical ([NH2]) + O=[C]c1ccn[nH]1", "bond_dissociation_enthalpy_ev": 4.377}
{"bond": "N-H", "radicals_formed": "NC(=O)C1=CC=N[N]1 + hydrogen atom ([H])", "bond_dissociation_enthalpy_ev": 4.682}
{"bond": "C-C", "radicals_formed": "N[C]=O + [c]1ccn[nH]1", "bond_dissociation_enthalpy_ev": 4.758}
{"bond": "N-H", "radicals_formed": "[NH]C(=O)c1ccn[nH]1 + hydrogen atom ([H])", "bond_dissociation_enthalpy_ev": 4.871}
{"bond": "C-H", "radicals_formed": "NC(=O)c1c[c]n[nH]1 + hydrogen atom ([H])", "bond_dissociation_enthalpy_ev": 5.110}
{"bond": "C-H", "radicals_formed": "NC(=O)c1[c]cn[nH]1 + hydrogen atom ([H])", "bond_dissociation_enthalpy_ev": 5.202}

CC(=O)Oc1ccc(S(C)(=O)=O)o1:

{"bond": "C-O", "radicals_formed": "acetyl radical (C[C]=O) + CS(=O)(=O)c1ccc([O])o1", "bond_dissociation_enthalpy_ev": 2.497}
{"bond": "C-S", "radicals_formed": "CC(=O)Oc1ccc([S](=O)=O)o1 + methyl radical ([CH3])", "bond_dissociation_enthalpy_ev": 3.171}
{"bond": "C-S", "radicals_formed": "CC(=O)Oc1cc[c]o1 + C[S](=O)=O", "bond_dissociation_enthalpy_ev": 3.796}
{"bond": "C-C", "radicals_formed": "methyl radical ([CH3]) + CS(=O)(=O)c1ccc(O[C]=O)o1", "bond_dissociation_enthalpy_ev": 4.181}
{"bond": "C-H", "radicals_formed": "[CH2]C(=O)Oc1ccc(S(C)(=O)=O)o1 + hydrogen atom ([H])", "bond_dissociation_enthalpy_ev": 4.258}
{"bond": "C-H", "radicals_formed": "[CH2]S(=O)(=O)c1ccc(OC(C)=O)o1 + hydrogen atom ([H])", "bond_dissociation_enthalpy_ev": 4.504}
{"bond": "C-O", "radicals_formed": "CC([O])=O + CS(=O)(=O)c1cc[c]o1", "bond_dissociation_enthalpy_ev": 4.626}
{"bond": "C-H", "radicals_formed": "CC(=O)Oc1[c]cc(S(C)(=O)=O)o1 + hydrogen atom ([H])", "bond_dissociation_enthalpy_ev": 5.260}
{"bond": "C-H", "radicals_formed": "CC(=O)Oc1c[c]c(S(C)(=O)=O)o1 + hydrogen atom ([H])", "bond_dissociation_enthalpy_ev": 5.270}